Calculated bond lengths and angles of C=C(C)CC(=O)OC(=O)COC(F)(F)F (isolated molecules, atoms numbered as in the SMILES, hydrogens last)

bond,length (Å)
C1=C2,1.333
C2-C3,1.498
C2-C4,1.514
C4-C5,1.502
C5=O6,1.198
C5-O7,1.375
O7-C8,1.379
C8=O9,1.189
C8-C10,1.512
C10-O11,1.426
O11-C12,1.343
C12-F13,1.335
C12-F14,1.318
C12-F15,1.336

angle,value (degrees)
C1-C2-C3,123.3
C1-C2-C4,120.6
C3-C2-C4,116.0
C2-C4-C5,109.2
C4-C5-O6,126.8
C4-C5-O7,111.0
O6-C5-O7,122.2
C5-O7-C8,117.8
O7-C8-O9,120.6
O7-C8-C10,116.8
O9-C8-C10,122.6
C8-C10-O11,108.9
C10-O11-C12,114.7
O11-C12-F13,112.4